## Heats of reaction, computed (gas phase, 298.15 K, ±0.03 eV)

reaction: reaction enthalpy (eV)
C#CC1CCN(Br)C1 + [H][H] -> C=CC1CCN(Br)C1: -1.775
C#CC1CCN(Br)C1 + ClCl -> C#CC1CC(Cl)N(Br)C1 + Cl: -1.410
C#CC1CCN(Br)C1 + ClCl -> C#CC1(Cl)CCN(Br)C1 + Cl: -1.160
C#CC1CCN(Br)C1 + C -> C#C + CC1CCN(Br)C1: 0.266